Calculated reaction thermochemistry (isolated molecules, 298.15 K, ±0.04 eV):

reaction                                                                                                             reaction enthalpy (eV)  Gibbs energy of reaction (eV)
CS(=O)(=O)c1nc(-c2ccccc2)co1 + chlorine (ClCl) → O=S(=O)(CCl)c1nc(-c2ccccc2)co1 + hydrogen chloride (Cl)             -0.949                  -0.913
CS(=O)(=O)c1nc(-c2ccccc2)co1 + nitric acid (O[N+](=O)[O-]) → CS(=O)(=O)c1nc(-c2ccc([N+](=O)[O-])cc2)co1 + water (O)  -1.291                  -1.229
CS(=O)(=O)c1nc(-c2ccccc2)co1 + chlorine (ClCl) → CS(=O)(=O)c1nc(-c2ccccc2Cl)co1 + hydrogen chloride (Cl)             -1.231                  -1.190
CS(=O)(=O)c1nc(-c2ccccc2)co1 + chlorine (ClCl) → CS(=O)(=O)c1nc(-c2ccc(Cl)cc2)co1 + hydrogen chloride (Cl)           -1.261                  -1.239
CS(=O)(=O)c1nc(-c2ccccc2)co1 + nitric acid (O[N+](=O)[O-]) → CS(=O)(=O)c1nc(-c2ccccc2[N+](=O)[O-])co1 + water (O)    -1.086                  -1.010
CP(C)PCC(F)(F)F + methane (C) → CC(F)(F)F + CPP(C)C                                                                  -0.019                  -0.105
CP(C)PCC(F)(F)F + chlorine (ClCl) → CP(C)PC(Cl)C(F)(F)F + hydrogen chloride (Cl)                                     -1.025                  -1.001
CP(C)PCC(F)(F)F + chlorine (ClCl) → CP(CCl)PCC(F)(F)F + hydrogen chloride (Cl)                                       -1.139                  -1.115
CP(C)PCC(F)(F)F + methane (C) → CCPP(C)C + fluoroform (FC(F)F)                                                       0.383                   0.290